# Calculated vibrations of N#CCNS(=O)(=O)c1cccc(F)c1, C8H7FN2O2S (isolated molecules, harmonic)

Frequencies (harmonic, cm-1): 32, 43, 54, 115, 165, 196, 221, 241, 292, 325, 346, 350, 416, 449, 474, 503, 526, 557, 576, 615, 629, 692, 710, 803, 820, 907, 909, 916, 924, 998, 1015, 1019, 1090, 1109, 1126, 1177, 1203, 1262, 1265, 1301, 1341, 1369, 1408, 1463, 1470, 1480, 1516, 1643, 1645, 2292, 3084, 3134, 3201, 3214, 3223, 3224, 3575
Zero-point energy: 92.4 kcal/mol
Entropy at 298.15 K (vibrations below 60 cm^-1 counted as 60): 466.9 J/(mol K)
Rotational constants (GHz): 0.903, 0.516, 0.448